Calculated enthalpies of homolysis of C[Si](C)(C)C(C[N+](=O)[O-])=NO (isolated molecules, 298.15 K, some bonds left out, machine-learned potential, ±0.5 kcal/mol)

bond: radicals formed | enthalpy of homolysis (kcal/mol)
- C-Si: methyl radical ([CH3]) + C[Si](C)C(C[N+](=O)[O-])=NO | 91.7
- C-Si: C[Si](C)C + O=[N+]([O-])C[C]=NO | 100.3
- N-O: C[Si](C)(C)C(=[N])C[N+](=O)[O-] + hydroxyl radical ([OH]) | 60.3
- C-H: [CH2][Si](C)(C)C(C[N+](=O)[O-])=NO + hydrogen atom ([H]) | 101.4
- C-H: C[Si](C)(C)C([CH][N+](=O)[O-])=NO + hydrogen atom ([H]) | 88.0
- O-H: C[Si](C)(C)C(C[N+](=O)[O-])=N[O] + hydrogen atom ([H]) | 81.9
- C-N: [CH2]C(=NO)[Si](C)(C)C + O=[N+][O-] | 47.0